Bonds broken and formed (computed, gas phase, 298.15 K, bond dissociation enthalpies in kcal/mol, from a machine-learned potential, ±0.5 kcal/mol):

O=C1CC1C1CO1 + chloromethane (CCl) -> methane (C) + O=C1CC1C1OC1Cl: ΔH -6.1 kcal/mol
  broken: H-C in O=C1CC1C1CO1 103.6, C-Cl in chloromethane (CCl) 83.6
  formed: H-C in methane (C) 104.7, C-Cl in O=C1CC1C1OC1Cl 88.6

NCC(CO)CC(N)=O + hydrogen peroxide (OO) -> NC(=O)CO + NCC(O)CO: ΔH -51.8 kcal/mol
  broken: C-C in NCC(CO)CC(N)=O 89.5, O-O in hydrogen peroxide (OO) 50.1
  formed: C-O in NC(=O)CO 92.2, C-O in NCC(O)CO 99.2

O=C(C=CCC(F)(F)F)CBr + methane (C) -> CC=CC(=O)CBr + CC(F)(F)F: ΔH -0.8 kcal/mol
  broken: C-C in O=C(C=CCC(F)(F)F)CBr 103.6, C-H in methane (C) 104.7
  formed: C-C in CC=CC(=O)CBr 103.0, C-H in CC(F)(F)F 106.1